## Acidities of COc1noc(NN)c1C(C#CSC)=C(N)c1cccc(F)c1, calculated (isolated molecules, 298.15 K, ±3 kJ/mol)

ion formed: atom; deprotonation enthalpy (kJ/mol)
COc1noc([N-]N)c1C(C#CSC)=C(N)c1cccc(F)c1: N; 1432
COc1noc(NN)c1C(C#CSC)=C([NH-])c1cccc(F)c1: N; 1441
COc1noc(N[NH-])c1C(C#CSC)=C(N)c1cccc(F)c1: N; 1547